# Bonds broken and formed, computed (gas phase, 298.15 K, bond dissociation enthalpies in kJ/mol, machine-learned potential, ±2 kJ/mol)

OCc1cnc(F)nc1 + F -> OCF + Fc1ncccn1; broken C-C in OCc1cnc(F)nc1 426, F-H in F 570; formed C-F in OCF 488, C-H in Fc1ncccn1 486; ΔH 996 - 974 = 22 kJ/mol